## Reaction enthalpies from bond strengths, computed (isolated molecules, 298.15 K, bond dissociation enthalpies in kJ/mol, ±1.9 kJ/mol)

C=CCCCN=O + methane, C -> C=CCCC + CN=O; broken C-C in C=CCCCN=O 252.4, C-H in methane, C 438.0; formed C-C in C=CCCC 375.2, C-H in CN=O 299.2; ΔH 690.4 - 674.4 = 16.0 kJ/mol